## Computed bond lengths and angles of CO[C@]1(S(C)(=O)=O)[C@H](C(=O)Nc2nnno2)NC[C@@H]2N[C@H]21 (gas phase, atoms numbered as in the SMILES, hydrogens last)

{"bond": "C1-O2", "length_angstrom": 1.427}
{"bond": "O2-C3", "length_angstrom": 1.394}
{"bond": "C3-S4", "length_angstrom": 1.850}
{"bond": "S4-C5", "length_angstrom": 1.766}
{"bond": "S4=O6", "length_angstrom": 1.438}
{"bond": "S4=O7", "length_angstrom": 1.442}
{"bond": "C3-C8", "length_angstrom": 1.584}
{"bond": "C8-C9", "length_angstrom": 1.543}
{"bond": "C9=O10", "length_angstrom": 1.203}
{"bond": "C9-N11", "length_angstrom": 1.388}
{"bond": "N11-C12", "length_angstrom": 1.359}
{"bond": "C12:N13", "length_angstrom": 1.307}
{"bond": "N13:N14", "length_angstrom": 1.367}
{"bond": "N14:N15", "length_angstrom": 1.244}
{"bond": "N15:O16", "length_angstrom": 1.453}
{"bond": "C8-N17", "length_angstrom": 1.477}
{"bond": "N17-C18", "length_angstrom": 1.498}
{"bond": "C18-C19", "length_angstrom": 1.503}
{"bond": "C19-N20", "length_angstrom": 1.474}
{"bond": "N20-C21", "length_angstrom": 1.469}
{"bond": "C21-C3", "length_angstrom": 1.503}
{"bond": "O16:C12", "length_angstrom": 1.313}
{"bond": "C21-C19", "length_angstrom": 1.478}

{"angle": "C1-O2-C3", "value_degrees": 116.0}
{"angle": "O2-C3-S4", "value_degrees": 104.3}
{"angle": "O2-C3-C8", "value_degrees": 110.8}
{"angle": "O2-C3-C21", "value_degrees": 120.3}
{"angle": "S4-C3-C8", "value_degrees": 109.8}
{"angle": "S4-C3-C21", "value_degrees": 112.6}
{"angle": "C8-C3-C21", "value_degrees": 99.0}
{"angle": "C3-S4-C5", "value_degrees": 104.1}
{"angle": "C3-S4-O6", "value_degrees": 107.1}
{"angle": "C3-S4-O7", "value_degrees": 110.0}
{"angle": "C5-S4-O6", "value_degrees": 108.4}
{"angle": "C5-S4-O7", "value_degrees": 106.8}
{"angle": "O6-S4-O7", "value_degrees": 119.3}
{"angle": "C3-C8-C9", "value_degrees": 111.1}